# Reaction enthalpies from bond strengths, computed (gas phase, 298.15 K, bond dissociation enthalpies in kcal/mol, ±0.4 kcal/mol)

CCc1nnon1 + [H][H] (hydrogen) → CC (ethane) + c1nnon1: ΔH -3.3 kcal/mol
  broken: C-C in CCc1nnon1 116.7, H-H in [H][H] (hydrogen) 104.1
  formed: C-H in CC (ethane) 101.0, C-H in c1nnon1 123.1